Relaxed molecules, calculated positions (Å). Atoms in no particular order

atom x y z
C1 -3.209 -2.861 -2.310
H2 -0.281 0.758 1.988
H3 -0.083 2.349 -0.132
C4 1.609 1.754 2.129
H5 -3.589 -3.585 -1.589
C6 -0.177 -0.387 -0.458
H7 -3.536 -0.529 -0.946
C8 0.166 -1.549 -1.146
C9 -2.497 -0.825 -1.002
H10 1.862 0.012 -0.024
H11 -2.809 -3.416 -3.157
N12 2.923 1.298 2.693
C13 1.849 2.560 0.833
H14 1.670 3.621 0.985
H15 -0.512 -3.235 -2.281
C16 -2.154 -1.992 -1.687
C17 0.886 0.449 0.201
H18 1.271 2.073 -1.225
H19 1.051 -0.366 2.243
H20 2.886 2.430 0.527
C21 -0.806 -2.339 -1.751
H22 -1.830 0.861 0.124
C23 0.921 1.924 -0.205
O24 3.254 1.730 3.785
C25 0.756 0.545 1.726
O26 3.583 0.521 2.017
H27 1.169 2.342 2.927
H28 -4.052 -2.267 -2.658
C29 -1.526 -0.038 -0.397
H30 1.207 -1.839 -1.210

SMILES: Cc1ccc([C@H]2CC[C@H]([N+](=O)[O-])C2)cc1

atom x y z
O1 -1.676 -2.480 0.732
H2 -0.324 0.588 -2.546
H3 1.802 1.041 0.790
H4 3.253 0.498 -1.121
C5 2.177 0.353 -1.257
H6 -0.582 1.754 -1.223
H7 -2.211 -0.064 3.286
S8 -1.310 -1.876 2.035
C9 0.585 -0.623 0.400
H10 -2.808 -0.080 1.588
C11 -2.582 -0.678 2.469
H12 2.225 -0.682 -2.878
S13 1.661 1.875 -2.121
H14 -3.456 -1.247 2.776
H15 -0.513 2.315 -2.905
C16 1.517 0.280 0.073
O17 0.237 0.198 2.628
H18 0.256 -1.394 -0.280
C19 -0.119 1.595 -2.193
C20 -0.028 -0.565 1.733
O21 1.895 -0.811 -1.986

SMILES: CS[C@H](O)/C=C/C(=O)[S@@](C)=O

atom x y z
C1 0.000 -0.059 -0.687
O2 0.663 0.157 0.469
H3 0.305 1.840 -1.572
O4 -0.913 -0.839 -0.787
H5 -2.151 -0.454 1.391
S6 -1.330 0.064 2.309
C7 0.543 0.800 -1.786
H8 0.032 -1.627 1.295
C9 0.180 -0.591 1.585
H10 1.625 0.709 -1.830
H11 0.952 -0.509 2.341
H12 0.095 0.506 -2.728

SMILES: CC(=O)OCS

atom x y z
C1 -1.697 -3.200 0.880
H2 -1.599 1.788 0.993
C3 0.419 2.214 -0.506
C4 -0.113 -1.554 0.065
H5 2.552 4.747 -1.671
C6 1.762 4.050 -1.448
H7 1.224 -0.258 -0.987
C8 -0.647 -3.877 1.478
H9 1.446 -3.995 1.876
S10 2.026 2.787 -0.324
C11 0.487 4.038 -1.939
H12 1.933 -1.910 0.600
O13 -1.443 1.027 0.424
C14 -0.055 0.971 0.195
H15 0.484 0.032 1.786
H16 -2.702 -3.585 0.968
C17 -1.420 -2.035 0.177
O18 0.654 0.901 1.405
C19 -0.285 2.974 -1.398
C20 0.658 -3.433 1.399
C21 0.182 -0.276 -0.669
H22 -1.316 2.773 -1.650
F23 -0.910 -5.006 2.156
H24 -2.227 -1.486 -0.288
H25 0.115 4.759 -2.650
H26 -0.442 -0.182 -1.557
C27 0.915 -2.266 0.685

SMILES: OC(O)(Cc1ccc(F)cc1)c1cccs1